## Reaction energies (calculated, gas phase, 298.15 K, from a machine-learned potential, ±0.6 kcal/mol)

reaction	type	ΔH (kcal/mol)	ΔG (kcal/mol)	log10 K
CC(=O)CCC(Cl)CF + chlorine, ClCl = CC(=O)CCC(Cl)(Cl)CF + hydrogen chloride, Cl	chlorination of a saturated carbon	-27.4	-25.8	18.9
CC(=O)CCC(Cl)CF = CC(=O)CCC=CF + hydrogen chloride, Cl	loss of hydrogen chloride	15.2	4.1	-3.0
CC(=O)CCC(Cl)CF + methanol, CO = COC(C)(O)CCC(Cl)CF	addition of methanol to the carbonyl group	-7.6	6.5	-4.8
CC(=O)CCC(Cl)CF + hydroxylamine, NO = CC(CCC(Cl)CF)=NO + water, O	oxime formation	-9.8	-8.4	6.1
CC(=O)CCC(Cl)CF + chlorine, ClCl = CC(=O)CC(Cl)C(Cl)CF + hydrogen chloride, Cl	chlorination of a saturated carbon	-27.8	-27.1	19.9
CC(=O)CCC(Cl)CF + water, O = CC(O)(O)CCC(Cl)CF	hydration of the carbonyl group	-4.3	7.7	-5.6
CC(=O)CCC(Cl)CF + methylamine, CN = CN=C(C)CCC(Cl)CF + water, O	imine formation with methylamine	0.7	1.6	-1.1
CC(=O)CCC(Cl)CF = CC(=O)CC=CCF + hydrogen chloride, Cl	loss of hydrogen chloride	16.9	5.3	-3.9
CC(=O)CCC(N)CN + hydrogen cyanide, C#N = CC(O)(C#N)CCC(N)CN	addition of hydrogen cyanide to the carbonyl group	-15.7	-3.2	2.4
CC(=O)CCC(N)CN + hydroxylamine, NO = CC(CCC(N)CN)=NO + water, O	oxime formation	-8.5	-7.6	5.6
CC(=O)CCC(N)CN + hydrogen, [H][H] = CC(O)CCC(N)CN	hydrogenation of the C=O bond	-11.3	-3.1	2.3
CC(=O)CCC(N)CN + methylamine, CN = CN=C(C)CCC(N)CN + water, O	imine formation with methylamine	2.1	2.6	-1.9
CC(=O)CCC(N)CN + chlorine, ClCl = NCC(N)CCC(=O)CCl + hydrogen chloride, Cl	chlorination of a saturated carbon	-23.7	-23.7	17.4
CC(=O)CCC(N)CN + methane, C = CC(N)CN + 2-butanone, CCC(C)=O	exchange of groups with methane	3.7	0.6	-0.4
CC(=O)CCC(N)CN + methanol, CO = COC(C)(O)CCC(N)CN	addition of methanol to the carbonyl group	-9.4	5.0	-3.7
CC(=O)CCC(N)CN + chlorine, ClCl = CC(=O)C(Cl)CC(N)CN + hydrogen chloride, Cl	chlorination of a saturated carbon	-27.4	-26.9	19.8